Conformers, computed (isolated molecules, atoms numbered as in the SMILES, hydrogens last, machine-learned potential, ±0.1 kcal/mol):

CS[C@H]1NC[C@H]2[C@@H](CN)CCCC[C@@]2(F)N1:

conformer: shape, energy above the lowest (kcal/mol)
- 1: C1-S2-C3-N4 -64°; C6-C7-C8-N9 -166°; C7-C8-N9-H28 71°, 0.00
- 2: C1-S2-C3-N4 -65°; C6-C7-C8-N9 -56°; C7-C8-N9-H28 -51°, 0.16
- 3: C1-S2-C3-N4 77°; C6-C7-C8-N9 -59°; C7-C8-N9-H28 -50°, 0.54
- 4: C1-S2-C3-N4 -66°; C6-C7-C8-N9 -167°; C7-C8-N9-H28 -64°, 0.69
- 5: C1-S2-C3-N4 65°; C6-C7-C8-N9 -164°; C7-C8-N9-H28 55°; S2 on C3 axial; C7 on C6 equatorial; C13 on C14 axial; F15 on C14 equatorial, 1.27

CS[C@H]1NC[C@H]2C[C@H](/C=C/c3cnc(NC(C)=O)nn3)CC[C@@H]21:

- 1: C1-S2-C3-N4 76°; C7-C8-C9-C10 -134°; C9-C10-C11-C12 11°; N13-C14-N15-C16 -177°; C14-N15-C16-C17 0°; C5 on C6 equatorial; C9 on C8 axial; C3 on C23 equatorial, 0.00
- 2: C1-S2-C3-N4 -62°; C7-C8-C9-C10 11°; C9-C10-C11-C12 7°; N13-C14-N15-C16 -179°; C14-N15-C16-C17 -1°; C5 on C6 equatorial; C9 on C8 axial; C3 on C23 equatorial, 0.78
- 3: C1-S2-C3-N4 141°; C7-C8-C9-C10 9°; C9-C10-C11-C12 180°; N13-C14-N15-C16 -1°; C14-N15-C16-C17 -1°; C5 on C6 equatorial; C9 on C8 axial; C3 on C23 equatorial, 2.00
- 4: C1-S2-C3-N4 74°; C7-C8-C9-C10 -136°; C9-C10-C11-C12 -180°; N13-C14-N15-C16 8°; C14-N15-C16-C17 180°; C5 on C6 equatorial; C9 on C8 axial; C3 on C23 equatorial, 3.13
- 5: C1-S2-C3-N4 -62°; C7-C8-C9-C10 9°; C9-C10-C11-C12 -3°; N13-C14-N15-C16 -25°; C14-N15-C16-C17 -179°; C5 on C6 equatorial; C9 on C8 axial; C3 on C23 equatorial, 4.01

CS[C@H]1NC[C@H]2C[C@@H](/C=C/c3cnc(NC(C)=O)nn3)CC[C@@H]21:

- 1: C1-S2-C3-N4 -56°; C7-C8-C9-C10 4°; C9-C10-C11-C12 4°; N13-C14-N15-C16 -177°; C14-N15-C16-C17 -1°; C5 on C6 equatorial; C9 on C8 equatorial; C3 on C23 equatorial, 0.00
- 2: C1-S2-C3-N4 74°; C7-C8-C9-C10 -119°; C9-C10-C11-C12 -180°; N13-C14-N15-C16 -179°; C14-N15-C16-C17 1°; C5 on C6 equatorial; C9 on C8 equatorial; C3 on C23 equatorial, 0.02
- 3: C1-S2-C3-N4 -56°; C7-C8-C9-C10 4°; C9-C10-C11-C12 -177°; N13-C14-N15-C16 -180°; C14-N15-C16-C17 1°; C5 on C6 equatorial; C9 on C8 equatorial; C3 on C23 equatorial, 0.04
- 4: C1-S2-C3-N4 -56°; C7-C8-C9-C10 123°; C9-C10-C11-C12 3°; N13-C14-N15-C16 -179°; C14-N15-C16-C17 -1°; C5 on C6 equatorial; C9 on C8 equatorial; C3 on C23 equatorial, 0.15
- 5: C1-S2-C3-N4 74°; C7-C8-C9-C10 123°; C9-C10-C11-C12 5°; N13-C14-N15-C16 -180°; C14-N15-C16-C17 0°; C5 on C6 equatorial; C9 on C8 equatorial; C3 on C23 equatorial, 0.47

CS[C@H]1NC[C@H]2C[C@@H](/C=C\c3cnc(NC(C)=O)nn3)CC[C@@H]21:

- 1: C1-S2-C3-N4 -56°; C7-C8-C9-C10 -130°; C9-C10-C11-C12 -35°; N13-C14-N15-C16 179°; C14-N15-C16-C17 0°; C5 on C6 equatorial; C9 on C8 equatorial; C3 on C23 equatorial, 0.00
- 2: C1-S2-C3-N4 -56°; C7-C8-C9-C10 -104°; C9-C10-C11-C12 32°; N13-C14-N15-C16 -1°; C14-N15-C16-C17 0°; C5 on C6 equatorial; C9 on C8 equatorial; C3 on C23 equatorial, 0.26
- 3: C1-S2-C3-N4 -63°; C7-C8-C9-C10 -134°; C9-C10-C11-C12 -30°; N13-C14-N15-C16 -179°; C14-N15-C16-C17 -1°; C5 on C6 equatorial; C9 on C8 equatorial; C3 on C23 equatorial, 0.94
- 4: C1-S2-C3-N4 63°; C7-C8-C9-C10 -133°; C9-C10-C11-C12 -33°; N13-C14-N15-C16 1°; C14-N15-C16-C17 1°; C5 on C6 equatorial; C9 on C8 equatorial; C3 on C23 equatorial, 1.17
- 5: C1-S2-C3-N4 -57°; C7-C8-C9-C10 -147°; C9-C10-C11-C12 167°; N13-C14-N15-C16 19°; C14-N15-C16-C17 176°; C5 on C6 equatorial; C9 on C8 equatorial; C3 on C23 equatorial, 2.34

CS[C@H]1NC[C@H]2CSCC[C@H]21:

- 1: C1-S2-C3-N4 72°; C5 on C6 axial; C3 on C11 equatorial, 0.00
- 2: C1-S2-C3-N4 58°, 1.61
- 3: C1-S2-C3-N4 73°, 1.90
- 4: C1-S2-C3-N4 173°; C5 on C6 axial; C3 on C11 equatorial, 2.21
- 5: C1-S2-C3-N4 68°, 2.25

CS[C@H]1NCC[C@H]1CN:

- 1: C1-S2-C3-N4 66°; C6-C7-C8-N9 179°; C7-C8-N9-H22 -76°, 0.00
- 2: C1-S2-C3-N4 60°; C6-C7-C8-N9 178°; C7-C8-N9-H22 168°, 0.58
- 3: C1-S2-C3-N4 59°; C6-C7-C8-N9 177°; C7-C8-N9-H22 -64°, 1.28
- 4: C1-S2-C3-N4 -50°; C6-C7-C8-N9 -175°; C7-C8-N9-H22 166°, 1.45
- 5: C1-S2-C3-N4 59°; C6-C7-C8-N9 -67°; C7-C8-N9-H22 -177°, 1.94